Conformers (computed, isolated molecules, atoms numbered as in the SMILES, hydrogens last, from a machine-learned potential, ±0.1 kcal/mol):

**OCCc1scc(B(O)O)c1Br**

{"conformer": "1", "shape": "H13-O1-C2-C3 -65°; O1-C2-C3-C4 64°; C2-C3-C4-S5 -94°; C6-C7-B8-O9 1°; C7-B8-O9-H19 -180°", "delta_e_kcal_per_mol": 0.00}
{"conformer": "2", "shape": "H13-O1-C2-C3 58°; O1-C2-C3-C4 -63°; C2-C3-C4-S5 -78°; C6-C7-B8-O9 -179°; C7-B8-O9-H19 0°", "delta_e_kcal_per_mol": 0.51}
{"conformer": "3", "shape": "H13-O1-C2-C3 178°; O1-C2-C3-C4 180°; C2-C3-C4-S5 -94°; C6-C7-B8-O9 1°; C7-B8-O9-H19 -180°", "delta_e_kcal_per_mol": 0.87}
{"conformer": "4", "shape": "H13-O1-C2-C3 71°; O1-C2-C3-C4 63°; C2-C3-C4-S5 -91°; C6-C7-B8-O9 0°; C7-B8-O9-H19 180°", "delta_e_kcal_per_mol": 1.52}
{"conformer": "5", "shape": "H13-O1-C2-C3 -71°; O1-C2-C3-C4 -179°; C2-C3-C4-S5 93°; C6-C7-B8-O9 156°; C7-B8-O9-H19 4°", "delta_e_kcal_per_mol": 4.78}

**OCCn1c(C(F)F)nnc1C(F)(F)F**

{"conformer": "1", "shape": "H16-O1-C2-C3 -177°; O1-C2-C3-N4 -178°; C2-C3-N4-C5 -87°; N4-C5-C6-F7 -58°; N10-C11-C12-F13 4°", "delta_e_kcal_per_mol": 0.00}
{"conformer": "2", "shape": "H16-O1-C2-C3 80°; O1-C2-C3-N4 180°; C2-C3-N4-C5 87°; N4-C5-C6-F7 -58°; N10-C11-C12-F13 -126°", "delta_e_kcal_per_mol": 0.12}
{"conformer": "3", "shape": "H16-O1-C2-C3 165°; O1-C2-C3-N4 -65°; C2-C3-N4-C5 -90°; N4-C5-C6-F7 -59°; N10-C11-C12-F13 -157°", "delta_e_kcal_per_mol": 0.28}
{"conformer": "4", "shape": "H16-O1-C2-C3 -167°; O1-C2-C3-N4 60°; C2-C3-N4-C5 72°; N4-C5-C6-F7 -73°; N10-C11-C12-F13 117°", "delta_e_kcal_per_mol": 0.51}
{"conformer": "5", "shape": "H16-O1-C2-C3 75°; O1-C2-C3-N4 62°; C2-C3-N4-C5 -78°; N4-C5-C6-F7 -151°; N10-C11-C12-F13 4°", "delta_e_kcal_per_mol": 1.82}